**Geometry (computed, isolated molecules, Å, at the energy minimum)**

20
C5H9BN2O3
H -0.054 -0.853 -2.405
O 2.366 0.330 0.491
H 3.598 1.980 -0.699
H 1.752 -0.259 0.938
C -0.658 -0.122 -0.776
H 0.165 2.571 0.772
O -0.616 0.816 0.179
N 0.727 -1.933 1.917
H -2.336 -2.384 1.244
H 0.060 2.397 -0.983
C 0.327 1.885 -0.059
C -1.709 -1.514 1.059
C -1.669 -1.190 -0.439
H -2.115 -0.673 1.616
O 2.689 2.285 -0.750
B 1.845 1.423 -0.118
C -0.364 -1.776 1.569
H -1.435 -2.084 -1.014
N 0.086 -0.052 -1.800
H -2.659 -0.846 -0.741

Structure: N#CCCC(=N)OCB(O)O

19
C6H9FN2O
H -1.617 0.741 1.215
C -1.462 -1.342 0.695
N 0.821 -0.342 1.628
H 1.949 -1.123 -1.272
C 1.743 -0.226 -0.689
N 0.802 3.091 -0.341
C 0.744 -0.560 0.382
F -2.830 0.291 -0.325
H 1.707 0.095 1.855
H 0.253 0.517 -2.070
H 1.897 1.031 -2.448
C -2.252 -0.077 0.882
H 2.669 0.112 -0.230
H -2.069 -2.091 0.195
H -3.052 -0.242 1.604
C 0.965 2.111 -0.931
C 1.194 0.849 -1.636
H -1.118 -1.711 1.659
O -0.346 -1.125 -0.174

Structure: N#CCCC(=N)OCCF

19
C5H10N2OSi
O -0.177 -0.491 0.415
H -1.304 1.837 -1.582
H 0.381 -1.585 3.311
C 0.937 3.273 -1.077
N -1.629 -0.781 -1.319
H -1.313 -2.175 0.840
H 2.227 -1.900 1.798
H 1.160 1.340 -1.817
C -0.908 -0.014 -0.612
H -2.101 -0.249 -2.042
H 0.792 -3.759 2.348
H -1.091 1.952 0.163
H 0.026 -2.446 -0.250
C -0.272 -1.907 0.651
H 1.340 1.488 -0.075
C 0.760 1.830 -0.930
Si 0.844 -2.304 2.111
C -0.719 1.472 -0.742
N 1.047 4.418 -1.192

Structure: N#CCCC(=N)OC[SiH3]

23
C9H10N2OS
H -1.420 2.265 1.351
C -1.604 -1.980 0.480
H -1.943 -2.625 -1.562
C 1.675 1.386 0.264
C 1.554 2.451 -1.789
H -1.587 -0.906 -1.397
N 1.187 -2.392 -1.549
N 0.145 -0.986 1.955
H 2.113 0.824 1.074
H 3.401 1.570 -1.111
H -0.222 1.314 2.262
O -1.437 0.303 0.918
C -0.874 -0.887 1.208
H -2.674 -1.861 0.642
C 0.362 1.770 0.267
C 0.074 -2.164 -1.336
H 1.811 2.863 -2.750
C -0.679 1.474 1.289
C -1.332 -1.898 -1.029
C 2.362 1.779 -0.916
H 0.422 -1.958 2.044
H -1.297 -2.949 0.867
S -0.037 2.609 -1.183

Structure: N#CCCC(=N)OCc1cccs1

20
C6H9N3O2
H -0.253 0.015 2.962
H 1.789 0.736 -2.797
H 1.892 0.046 1.982
H 1.529 2.052 -0.694
H -1.549 -0.782 -0.337
C 1.185 0.362 -1.971
H -1.503 0.772 1.956
H 0.088 2.212 -1.737
C 0.064 -0.410 -2.503
O -0.201 1.088 -0.106
C -1.198 -1.324 1.630
C 0.376 0.547 0.995
C 0.682 1.532 -1.134
O -1.224 -2.198 2.474
C -0.669 0.071 1.961
N -0.858 -1.002 -2.872
H -1.953 -2.407 0.090
H 1.807 -0.287 -1.358
N -1.641 -1.494 0.365
N 1.637 0.470 1.097

Structure: N#CCCOC(=N)CC(N)=O

20
C6H10N2O2
H -0.584 -2.035 0.645
H 2.524 -0.661 -1.092
H -0.858 1.679 2.122
N -2.569 -1.082 0.412
C 1.795 -0.769 -0.289
H 0.285 -1.865 -1.387
C -2.302 0.040 0.330
H -1.649 1.639 -0.823
H 1.646 -2.831 -0.824
N 0.795 1.348 -1.149
C 0.961 -2.032 -0.544
H 2.326 -0.894 0.654
C -1.865 1.429 0.222
C -0.609 1.657 1.065
O 0.264 -2.485 0.591
O 0.313 0.581 0.939
C 0.964 0.477 -0.240
H -2.662 2.090 0.558
H -0.142 2.592 0.765
H 1.366 1.121 -1.956

Structure: N#CCCOC(=N)CCO